**Conformers, calculated (isolated molecules, atoms numbered as in the SMILES, hydrogens last, from a machine-learned potential, ±0.1 kcal/mol)**

**N#CC[C@@H]1C(=O)N[C@@H]1C(F)F**

conformer,shape,relative energy (kcal/mol)
1,C2-C3-C4-C5 166°; N7-C8-C9-F10 -49°,0.00
2,C2-C3-C4-C5 46°; N7-C8-C9-F10 -169°,0.69
3,C2-C3-C4-C5 -177°; N7-C8-C9-F10 68°,1.55
4,C2-C3-C4-C5 -79°; N7-C8-C9-F10 -173°,2.34

17
N#CC[C@@H]1C(=O)N[C@@H]1C(F)F conformer 1, 0.00 kcal/mol
N -1.859 1.461 2.318
C -1.811 0.807 1.366
C -1.656 -0.004 0.159
C -0.487 0.490 -0.680
C -0.023 -0.469 -1.795
O -0.560 -1.035 -2.704
N 1.266 -0.431 -1.333
C 0.978 0.387 -0.162
C 1.231 -0.310 1.154
F 0.654 -1.538 1.173
F 2.571 -0.503 1.282
H -2.567 0.056 -0.435
H -1.521 -1.043 0.452
H -0.694 1.485 -1.070
H 2.090 -0.941 -1.603
H 1.512 1.337 -0.140
H 0.877 0.252 2.016

17
N#CC[C@@H]1C(=O)N[C@@H]1C(F)F conformer 2, 0.69 kcal/mol
N 1.942 0.820 -1.988
C 1.840 0.344 -0.940
C 1.666 -0.247 0.387
C 0.263 -0.785 0.633
C -0.363 -1.645 -0.484
O -0.057 -2.656 -1.049
N -1.438 -0.797 -0.577
C -1.004 0.108 0.480
C -0.846 1.539 0.034
F -0.206 2.231 1.014
F -2.084 2.082 -0.106
H 2.370 -1.074 0.477
H 1.929 0.499 1.137
H 0.254 -1.315 1.582
H -2.314 -0.882 -1.065
H -1.642 0.107 1.365
H -0.309 1.671 -0.901

17
N#CC[C@@H]1C(=O)N[C@@H]1C(F)F conformer 3, 1.55 kcal/mol
N -1.961 1.261 -2.643
C -1.683 0.481 -1.838
C -1.301 -0.518 -0.840
C 0.206 -0.600 -0.647
C 0.687 -1.678 0.343
O 0.522 -2.860 0.458
N 1.385 -0.746 1.065
C 0.972 0.401 0.265
C 0.160 1.388 1.063
F 0.971 1.963 1.991
F -0.299 2.366 0.253
H -1.649 -1.494 -1.177
H -1.820 -0.304 0.094
H 0.701 -0.712 -1.609
H 2.003 -0.825 1.856
H 1.785 0.936 -0.226
H -0.681 0.940 1.592

17
N#CC[C@@H]1C(=O)N[C@@H]1C(F)F conformer 4, 2.34 kcal/mol
N 1.884 -0.280 -3.399
C 1.302 -0.498 -2.425
C 0.534 -0.774 -1.211
C -0.034 0.510 -0.616
C 0.942 1.378 0.208
O 1.964 1.960 -0.009
N 0.171 1.222 1.338
C -0.863 0.421 0.697
C -1.033 -0.936 1.327
F -1.896 -1.670 0.580
F -1.582 -0.787 2.558
H -0.273 -1.459 -1.469
H 1.187 -1.281 -0.501
H -0.543 1.093 -1.380
H 0.188 1.699 2.224
H -1.842 0.897 0.639
H -0.104 -1.493 1.440

**N#CC[C@@H]1C(=O)N[C@H]1CN**

conformer,shape,relative energy (kcal/mol)
1,C2-C3-C4-C5 168°; N7-C8-C9-N10 -64°; C8-C9-N10-H18 166°,0.00
2,C2-C3-C4-C5 165°; N7-C8-C9-N10 53°; C8-C9-N10-H18 172°,0.31
3,C2-C3-C4-C5 58°; N7-C8-C9-N10 55°; C8-C9-N10-H18 -65°,0.61
4,C2-C3-C4-C5 171°; N7-C8-C9-N10 175°; C8-C9-N10-H18 -56°,0.72

19
N#CC[C@@H]1C(=O)N[C@H]1CN conformer 1, 0.00 kcal/mol
N -1.734 3.123 -0.512
C -1.886 1.987 -0.659
C -2.010 0.538 -0.827
C -0.640 -0.118 -0.876
C -0.668 -1.657 -0.769
O -1.121 -2.546 -1.439
N 0.012 -1.616 0.414
C 0.172 -0.161 0.441
C 1.605 0.307 0.366
N 2.317 -0.146 1.558
H -2.562 0.328 -1.742
H -2.591 0.140 0.006
H -0.062 0.238 -1.728
H 0.442 -2.334 0.972
H -0.342 0.301 1.288
H 2.073 -0.153 -0.505
H 1.616 1.393 0.219
H 3.315 -0.047 1.436
H 2.066 0.423 2.357

19
N#CC[C@@H]1C(=O)N[C@H]1CN conformer 2, 0.31 kcal/mol
N 1.375 -0.812 3.174
C 1.557 -0.132 2.257
C 1.723 0.707 1.069
C 0.856 0.198 -0.071
C 0.687 1.196 -1.226
O 1.432 1.813 -1.939
N -0.678 1.168 -1.098
C -0.679 0.317 0.105
C -1.492 -0.955 -0.008
N -1.089 -1.716 -1.182
H 2.770 0.710 0.773
H 1.455 1.732 1.330
H 1.156 -0.792 -0.407
H -1.366 1.808 -1.461
H -0.957 0.864 1.009
H -1.294 -1.555 0.881
H -2.557 -0.692 0.009
H -1.533 -2.623 -1.189
H -1.366 -1.236 -2.027

19
N#CC[C@@H]1C(=O)N[C@H]1CN conformer 3, 0.61 kcal/mol
N 3.312 -1.313 -0.211
C 2.497 -1.025 0.557
C 1.435 -0.622 1.481
C 0.108 -0.403 0.768
C -0.410 -1.622 -0.011
O -0.600 -2.778 0.248
N -0.528 -0.884 -1.164
C 0.103 0.325 -0.602
C -0.731 1.583 -0.722
N -2.047 1.388 -0.131
H 1.313 -1.404 2.231
H 1.755 0.284 1.993
H -0.636 -0.003 1.451
H -0.555 -1.217 -2.114
H 1.107 0.492 -0.996
H -0.757 1.880 -1.778
H -0.221 2.381 -0.179
H -2.564 0.695 -0.658
H -2.581 2.244 -0.162

19
N#CC[C@@H]1C(=O)N[C@H]1CN conformer 4, 0.72 kcal/mol
N -0.159 3.210 0.715
C -0.801 2.249 0.726
C -1.555 0.996 0.694
C -0.892 -0.006 -0.236
C -1.496 -1.421 -0.171
O -2.593 -1.884 -0.326
N -0.289 -1.954 0.182
C 0.429 -0.673 0.233
C 1.617 -0.554 -0.704
N 2.239 0.759 -0.725
H -2.573 1.196 0.363
H -1.613 0.595 1.707
H -0.833 0.378 -1.254
H -0.035 -2.888 0.459
H 0.709 -0.382 1.249
H 2.373 -1.289 -0.424
H 1.290 -0.810 -1.714
H 1.569 1.481 -0.958
H 2.613 0.997 0.183

**N#CC[C@@H]1C(=O)N[C@@H]1O**

conformer,shape,relative energy (kcal/mol)
1,C2-C3-C4-C5 48°; N7-C8-O9-H15 -44°,0.00
2,C2-C3-C4-C5 164°; N7-C8-O9-H15 172°,0.40

15
N#CC[C@@H]1C(=O)N[C@@H]1O conformer 1, 0.00 kcal/mol
N 1.229 -1.199 -2.181
C 1.323 -0.359 -1.392
C 1.353 0.697 -0.379
C 0.235 0.549 0.642
C 0.043 -0.846 1.261
O 0.702 -1.570 1.953
N -1.221 -0.940 0.733
C -1.232 0.385 0.128
O -1.487 0.431 -1.235
H 2.314 0.653 0.132
H 1.283 1.659 -0.886
H 0.336 1.320 1.404
H -1.962 -1.597 0.914
H -1.937 1.075 0.585
H -0.980 -0.259 -1.677

15
N#CC[C@@H]1C(=O)N[C@@H]1O conformer 2, 0.40 kcal/mol
N -2.010 2.056 1.450
C -1.305 1.140 1.478
C -0.402 -0.009 1.409
C -0.419 -0.596 0.007
C 0.741 -1.551 -0.321
O 1.125 -2.608 0.095
N 1.182 -0.714 -1.314
C 0.187 0.309 -1.110
O 0.781 1.502 -0.680
H 0.600 0.329 1.667
H -0.707 -0.760 2.135
H -1.393 -1.011 -0.243
H 1.969 -0.763 -1.938
H -0.461 0.484 -1.969
H 0.112 2.192 -0.668

**N#CC[C@@H]1C(=O)N[C@H]1O**

conformer,shape,relative energy (kcal/mol)
1,C2-C3-C4-C5 55°; N7-C8-O9-H15 46°,0.00
2,C2-C3-C4-C5 170°; N7-C8-O9-H15 51°,0.47
3,C2-C3-C4-C5 164°; N7-C8-O9-H15 -167°,0.89
4,C2-C3-C4-C5 58°; N7-C8-O9-H15 -91°,0.92
5,C2-C3-C4-C5 168°; N7-C8-O9-H15 -101°,1.38

15
N#CC[C@@H]1C(=O)N[C@H]1O conformer 1, 0.00 kcal/mol
N -1.802 0.300 -2.376
C -1.592 0.653 -1.296
C -1.289 1.041 0.083
C -0.002 0.397 0.577
C 1.234 0.652 -0.300
O 1.767 1.626 -0.753
N 1.465 -0.697 -0.425
C 0.250 -1.106 0.273
O 0.436 -1.976 1.340
H -2.129 0.753 0.714
H -1.191 2.125 0.124
H 0.157 0.635 1.628
H 2.030 -1.193 -1.096
H -0.497 -1.565 -0.370
H 1.163 -1.645 1.876

15
N#CC[C@@H]1C(=O)N[C@H]1O conformer 2, 0.47 kcal/mol
N -3.046 -1.104 1.173
C -2.052 -0.521 1.264
C -0.784 0.202 1.349
C 0.230 -0.318 0.344
C 1.489 0.558 0.233
O 2.299 0.987 1.006
N 1.283 0.738 -1.112
C 0.010 0.022 -1.155
O -0.064 -1.013 -2.075
H -0.975 1.262 1.180
H -0.384 0.105 2.358
H 0.441 -1.375 0.499
H 1.705 1.384 -1.760
H -0.851 0.659 -1.349
H 0.699 -1.585 -1.956

15
N#CC[C@@H]1C(=O)N[C@H]1O conformer 3, 0.89 kcal/mol
N 2.325 1.887 1.335
C 2.023 0.942 0.742
C 1.552 -0.226 -0.003
C 0.095 -0.505 0.325
C -0.624 -1.442 -0.660
O -0.445 -2.556 -1.067
N -1.536 -0.465 -0.961
C -0.956 0.551 -0.115
O -1.862 0.979 0.859
H 2.169 -1.089 0.242
H 1.675 -0.030 -1.069
H -0.045 -0.786 1.367
H -2.313 -0.439 -1.601
H -0.541 1.402 -0.662
H -1.518 1.777 1.267

15
N#CC[C@@H]1C(=O)N[C@H]1O conformer 4, 0.92 kcal/mol
N 1.693 -1.059 -2.186
C 1.660 -0.824 -1.055
C 1.563 -0.474 0.363
C 0.157 -0.037 0.743
C -0.958 -1.059 0.463
O -1.140 -2.213 0.737
N -1.648 -0.143 -0.286
C -0.627 0.896 -0.205
O -1.011 2.081 0.425
H 2.282 0.318 0.570
H 1.841 -1.343 0.958
H 0.133 0.339 1.763
H -2.440 -0.262 -0.897
H -0.145 1.092 -1.163
H -1.361 2.688 -0.229

**N#CC[C@@H]1C(=O)N[C@@H]1[SiH3]**

conformer,shape,relative energy (kcal/mol)
1,C2-C3-C4-C5 169°,0.00
2,C2-C3-C4-C5 51°,2.17
3,C2-C3-C4-C5 -80°,2.52

17
N#CC[C@@H]1C(=O)N[C@@H]1[SiH3] conformer 1, 0.00 kcal/mol
N 1.501 -1.573 2.490
C 1.506 -0.713 1.718
C 1.460 0.347 0.711
C 0.867 -0.151 -0.598
C 0.546 0.985 -1.586
O 1.181 1.869 -2.097
N -0.770 0.629 -1.625
C -0.655 -0.503 -0.681
Si -1.797 -0.384 0.820
H 2.469 0.715 0.531
H 0.878 1.178 1.109
H 1.496 -0.923 -1.035
H -1.551 1.019 -2.127
H -0.805 -1.464 -1.179
H -1.727 -1.620 1.614
H -1.437 0.786 1.643
H -3.163 -0.196 0.292

17
N#CC[C@@H]1C(=O)N[C@@H]1[SiH3] conformer 2, 2.17 kcal/mol
N 1.923 0.762 -1.848
C 0.964 1.152 -1.334
C -0.258 1.603 -0.669
C -0.562 0.814 0.596
C 0.610 0.692 1.588
O 1.342 1.474 2.132
N 0.514 -0.669 1.590
C -0.579 -0.750 0.599
Si -0.261 -1.791 -0.959
H -0.132 2.653 -0.403
H -1.082 1.533 -1.379
H -1.449 1.233 1.069
H 1.110 -1.369 1.999
H -1.502 -1.115 1.059
H -0.930 -3.090 -0.746
H -0.883 -1.129 -2.123
H 1.177 -2.004 -1.171

17
N#CC[C@@H]1C(=O)N[C@@H]1[SiH3] conformer 3, 2.52 kcal/mol
N -3.665 -1.214 -0.806
C -2.717 -0.704 -0.386
C -1.528 -0.022 0.127
C -0.342 -0.171 -0.817
C 0.412 -1.514 -0.729
O 0.106 -2.671 -0.808
N 1.593 -0.872 -0.473
C 1.020 0.487 -0.424
Si 1.191 1.361 1.239
H -1.294 -0.429 1.111
H -1.781 1.032 0.255
H -0.633 0.067 -1.839
H 2.498 -1.234 -0.221
H 1.405 1.125 -1.223
H 0.430 2.625 1.211
H 2.620 1.646 1.468
H 0.687 0.489 2.316

**N#CC[C@@H]1C(=O)N[C@@H]1c1ccc(C#N)cc1**

conformer,shape,relative energy (kcal/mol)
1,C2-C3-C4-C5 176°; N7-C8-C9-C10 167°,0.00
2,C2-C3-C4-C5 38°; N7-C8-C9-C10 -10°,1.97
3,C2-C3-C4-C5 -80°; N7-C8-C9-C10 -15°,2.70